# Bonds broken and formed (computed, isolated molecules, 298.15 K, bond dissociation enthalpies in kJ/mol, ±2 kJ/mol)

CC(=O)Nc1nnco1 + C -> CNC(C)=O + c1nnco1; broken N-C in CC(=O)Nc1nnco1 498.8, C-H in C 438.0; formed N-C in CNC(C)=O 394.4, C-H in c1nnco1 507.6; ΔH 936.8 - 902.0 = 34.8 kJ/mol

CC(=O)Nc1nnno1 + N -> NNc1nnno1 + CC=O; broken N-C in CC(=O)Nc1nnno1 373.7, N-H in N 448.6; formed N-N in NNc1nnno1 271.6, C-H in CC=O 372.9; ΔH 822.3 - 644.5 = 177.8 kJ/mol